## Bonds broken and formed (computed, gas phase, 298.15 K, bond dissociation enthalpies in kJ/mol, machine-learned potential, ±2 kJ/mol)

NCOc1ccco1 + CCl (chloromethane) → C (methane) + NCOc1ccc(Cl)o1; broken H-C in NCOc1ccco1 505.1, C-Cl in CCl (chloromethane) 349.7; formed H-C in C (methane) 438.0, C-Cl in NCOc1ccc(Cl)o1 424.7; ΔH 854.8 - 862.7 = -7.9 kJ/mol